## Calculated deprotonation enthalpies of COC1CCCCC1OC(C)=O (gas phase, 298.15 K, ±0.02 eV)

ion formed: atom | deprotonation enthalpy (eV)
- [CH2-]C(=O)OC1CCCCC1OC: C | 15.955